Electron affinities of radicals, computed (isolated molecules, 298.15 K, ±0.02 eV):

radical	anion	electron affinity (eV)
[C]#CCCC#CN(C)C	[C-]#CCCC#CN(C)C	2.922
[C]#CCCC#CCC=C	[C-]#CCCC#CCC=C	3.019